Computed reaction enthalpies from bond strengths (isolated molecules, 298.15 K, bond dissociation enthalpies in kcal/mol, from a machine-learned potential, ±0.5 kcal/mol):

FC(F)c1nnco1 + chloromethane (CCl) -> methane (C) + FC(F)(Cl)c1nnco1; broken H-C in FC(F)c1nnco1 97.7, C-Cl in chloromethane (CCl) 83.6; formed H-C in methane (C) 104.7, C-Cl in FC(F)(Cl)c1nnco1 78.1; ΔH 181.3 - 182.8 = -1.5 kcal/mol

FC(F)c1nnns1 + chloromethane (CCl) -> Cc1nnns1 + FC(F)Cl; broken C-C in FC(F)c1nnns1 105.5, C-Cl in chloromethane (CCl) 83.6; formed C-C in Cc1nnns1 109.4, C-Cl in FC(F)Cl 86.2; ΔH 189.1 - 195.6 = -6.5 kcal/mol